**Conformers of O=C[C@@H]1C[C@H](Br)O[C@@H]1C(=O)c1nc[nH]n1, computed (isolated molecules, atoms numbered as in the SMILES, hydrogens last, machine-learned potential, ±0.4 kJ/mol)**

conformer: shape | energy above the lowest (kJ/mol)
1: O1-C2-C3-C4 -177°; O7-C8-C9-O10 -115°; C8-C9-C11-N12 -166° | 0.0
2: O1-C2-C3-C4 -177°; O7-C8-C9-O10 -115°; C8-C9-C11-N12 16° | 0.1
3: O1-C2-C3-C4 -79°; O7-C8-C9-O10 -6°; C8-C9-C11-N12 176° | 0.9
4: O1-C2-C3-C4 -102°; O7-C8-C9-O10 -6°; C8-C9-C11-N12 170° | 1.3
5: O1-C2-C3-C4 19°; O7-C8-C9-O10 -20°; C8-C9-C11-N12 -1° | 7.8